**Computed reaction enthalpies from bond strengths (isolated molecules, 298.15 K, bond dissociation enthalpies in kJ/mol, machine-learned potential, ±3 kJ/mol)**

CC(C)C(C)(C)CCc1ccccc1 + OO → CC(C)O + CC(C)(O)CCc1ccccc1: ΔH -247.7 kJ/mol
  broken: C-C in CC(C)C(C)(C)CCc1ccccc1 340.4, O-O in OO 209.5
  formed: C-O in CC(C)O 398.9, C-O in CC(C)(O)CCc1ccccc1 398.7

CC(Cc1ccc(F)cc1)OC(=O)C[SiH3] + ClCl → Cl + CC(Cc1ccc(F)c(Cl)c1)OC(=O)C[SiH3]: ΔH -111.3 kJ/mol
  broken: H-C in CC(Cc1ccc(F)cc1)OC(=O)C[SiH3] 481.4, Cl-Cl in ClCl 242.0
  formed: H-Cl in Cl 431.1, C-Cl in CC(Cc1ccc(F)c(Cl)c1)OC(=O)C[SiH3] 403.6

N#CC(Br)CCC=O + Cl → N#CC(Br)CC(Cl)C=O + [H][H]: ΔH 74.7 kJ/mol
  broken: C-H in N#CC(Br)CCC=O 387.2, Cl-H in Cl 431.1
  formed: C-Cl in N#CC(Br)CC(Cl)C=O 308.2, H-H in [H][H] 435.4